**Effects of one substituent, calculated (gas phase, 298.15 K, ±0.03 eV)**

Bond dissociation enthalpy

{"substituent": "acetoxy", "molecule": "CC(=O)OCC(=O)N(C)CCC#N", "product": "C[N]C(=O)COC(C)=O + [CH2]CC#N", "bond_dissociation_enthalpy_ev": 3.949}
{"substituent": "cyclopropyl", "molecule": "CN(CCC#N)C(=O)CC1CC1", "product": "C[N]C(=O)CC1CC1 + [CH2]CC#N", "bond_dissociation_enthalpy_ev": 3.964}
{"substituent": "2-oxopropyl", "molecule": "CC(=O)CCC(=O)N(C)CCC#N", "product": "C[N]C(=O)CCC(C)=O + [CH2]CC#N", "bond_dissociation_enthalpy_ev": 3.967}
{"substituent": "4-nitrophenyl", "molecule": "CN(CCC#N)C(=O)Cc1ccc([N+](=O)[O-])cc1", "product": "C[N]C(=O)Cc1ccc([N+](=O)[O-])cc1 + [CH2]CC#N", "bond_dissociation_enthalpy_ev": 3.979}
{"substituent": "4-methylphenyl", "molecule": "Cc1ccc(CC(=O)N(C)CCC#N)cc1", "product": "C[N]C(=O)Cc1ccc(C)cc1 + [CH2]CC#N", "bond_dissociation_enthalpy_ev": 3.981}

{"substituent": "vinyl", "molecule": "C=CCSCNC(C)=O", "product": "C=C[CH]SCNC(C)=O + [H]", "bond_dissociation_enthalpy_ev": 3.602}
{"substituent": "nitro", "molecule": "CC(=O)NCSC[N+](=O)[O-]", "product": "CC(=O)NCS[CH][N+](=O)[O-] + [H]", "bond_dissociation_enthalpy_ev": 3.908}
{"substituent": "mercapto", "molecule": "CC(=O)NCSCS", "product": "CC(=O)NCS[CH]S + [H]", "bond_dissociation_enthalpy_ev": 3.920}
{"substituent": "benzyl", "molecule": "CC(=O)NCSCCc1ccccc1", "product": "CC(=O)NCS[CH]Cc1ccccc1 + [H]", "bond_dissociation_enthalpy_ev": 4.008}
{"substituent": "tert-butyl", "molecule": "CC(=O)NCSCC(C)(C)C", "product": "CC(=O)NCS[CH]C(C)(C)C + [H]", "bond_dissociation_enthalpy_ev": 4.097}

Deprotonation enthalpy

{"substituent": "methylsulfinyl", "molecule": "CS(=O)C(=O)CC(=O)CN", "product": "CS(=O)C(=O)[CH-]C(=O)CN", "deprotonation_enthalpy_ev": 14.103}
{"substituent": "silyl", "molecule": "NCC(=O)CC(=O)[SiH3]", "product": "NCC(=O)[CH-]C(=O)[SiH3]", "deprotonation_enthalpy_ev": 14.205}
{"substituent": "H", "molecule": "NCC(=O)CC=O", "product": "NCC(=O)[CH-]C=O", "deprotonation_enthalpy_ev": 14.500}
{"substituent": "4-aminophenyl", "molecule": "NCC(=O)CC(=O)c1ccc(N)cc1", "product": "NCC(=O)[CH-]C(=O)c1ccc(N)cc1", "deprotonation_enthalpy_ev": 14.628}
{"substituent": "amino", "molecule": "NCC(=O)CC(N)=O", "product": "NCC(=O)[CH-]C(N)=O", "deprotonation_enthalpy_ev": 14.637}